# Calculated bond dissociation enthalpy by substituent (isolated molecules, 298.15 K, ±0.5 kcal/mol)

substituent	molecule	product	bond dissociation enthalpy (kcal/mol)
carbamoyl	NC(=O)c1cncc(O)c1	NC(=O)c1[c]ncc(O)c1 + [H]	105.9
acetamido	CC(=O)Nc1cncc(O)c1	CC(=O)Nc1[c]ncc(O)c1 + [H]	106.9
vinyl	C=Cc1cncc(O)c1	C=Cc1[c]ncc(O)c1 + [H]	107.5
cyclopropyl	Oc1cncc(C2CC2)c1	Oc1cn[c]c(C2CC2)c1 + [H]	107.8
hydroxymethyl	OCc1cncc(O)c1	OCc1[c]ncc(O)c1 + [H]	107.9
mercapto	Oc1cncc(S)c1	Oc1cn[c]c(S)c1 + [H]	108.2
fluoro	Oc1cncc(F)c1	Oc1cn[c]c(F)c1 + [H]	109.3
ethynyl	C#Cc1cncc(O)c1	C#Cc1[c]ncc(O)c1 + [H]	109.4

substituent	molecule	product	bond dissociation enthalpy (kcal/mol)
bromo	CC(=O)Nc1cccc(C(=O)OCBr)c1	CC(=O)Nc1[c]ccc(C(=O)OCBr)c1 + [H]	112.5
vinyl	C=CCOC(=O)c1cccc(NC(C)=O)c1	C=CCOC(=O)c1cc[c]c(NC(C)=O)c1 + [H]	113.3
acetyl	CC(=O)COC(=O)c1cccc(NC(C)=O)c1	CC(=O)COC(=O)c1cc[c]c(NC(C)=O)c1 + [H]	113.4
cyclopropyl	CC(=O)Nc1cccc(C(=O)OCC2CC2)c1	CC(=O)Nc1[c]ccc(C(=O)OCC2CC2)c1 + [H]	113.4
formyl	CC(=O)Nc1cccc(C(=O)OCC=O)c1	CC(=O)Nc1[c]ccc(C(=O)OCC=O)c1 + [H]	113.4
fluoro	CC(=O)Nc1cccc(C(=O)OCF)c1	CC(=O)Nc1[c]ccc(C(=O)OCF)c1 + [H]	113.4
ethyl	CCCOC(=O)c1cccc(NC(C)=O)c1	CCCOC(=O)c1cc[c]c(NC(C)=O)c1 + [H]	113.6
cyano	CC(=O)Nc1cccc(C(=O)OCC#N)c1	CC(=O)Nc1[c]ccc(C(=O)OCC#N)c1 + [H]	113.8

substituent	molecule	product	bond dissociation enthalpy (kcal/mol)
hydroxymethyl	O=C(NCCO)OCO	O=[C]OCO + [NH]CCO	103.0
cyclopropyl	O=C(NCC1CC1)OCO	O=[C]OCO + [NH]CC1CC1	103.7
ethyl	CCCNC(=O)OCO	CCC[NH] + O=[C]OCO	103.8
tert-butyl	CC(C)(C)CNC(=O)OCO	CC(C)(C)C[NH] + O=[C]OCO	103.9
amino	NCNC(=O)OCO	[NH]CN + O=[C]OCO	104.0
aminomethyl	NCCNC(=O)OCO	[NH]CCN + O=[C]OCO	104.2
benzyl	O=C(NCCc1ccccc1)OCO	O=[C]OCO + [NH]CCc1ccccc1	105.0
acetoxy	CC(=O)OCNC(=O)OCO	CC(=O)OC[NH] + O=[C]OCO	105.9